Calculated conformers of CSc1cccnc1CC#N (isolated molecules, atoms numbered as in the SMILES, hydrogens last, machine-learned potential, ±0.4 kJ/mol):

conformer,shape,ΔE (kJ/mol)
1,C1-S2-C3-C4 81°; N7-C8-C9-C10 -111°,0.00
2,C1-S2-C3-C4 5°; N7-C8-C9-C10 104°,1.95